# C56 fullerenes with a closed shell (from a machine-learned potential, ±17 kJ/mol), calculated

cage	pairs of pentagons that share an edge	roundness (shortest over longest axis)	energy above the lowest C56 cage with a closed shell (kJ/mol)
C56 no. 796	6	0.80	172
C56 no. 823	6	0.72	250
C56 no. 801	6	0.75	255
C56 no. 816	7	0.74	324
C56 no. 480	8	0.73	403
C56 no. 157	9	0.68	495
C56 no. 626	9	0.66	571
C56 no. 115	11	0.64	732